Computed conformers (isolated molecules, atoms numbered as in the SMILES, hydrogens last, ±0.4 kJ/mol)

C1C[C@@H]2[C@@H]3CNC[C@@H]3O[C@H]2C1

| conformer | shape | ΔE (kJ/mol) |
| --- | --- | --- |
| 1 | differs in other angles | 0.0 |
| 2 | differs in other angles | 0.6 |

C1C[C@@H]2[C@@H]3CCSC[C@@H]3O[C@H]2C1

| conformer | shape | ΔE (kJ/mol) |
| --- | --- | --- |
| 1 | differs in other angles | 0.0 |
| 2 | differs in other angles | 11.6 |
| 3 | differs in other angles | 23.4 |

C1C[C@@H]2[C@@H]3CCSC[C@H]3O[C@@H]2C1

| conformer | shape | ΔE (kJ/mol) |
| --- | --- | --- |
| 1 | C3 on C4 equatorial; O10 on C9 equatorial | 0.0 |
| 2 | differs in other angles | 24.1 |